## Calculated vibrations (isolated molecules, harmonic)

### C#C/C=C\[C@@H]1C[C@H]1CF, C8H9F

Vibrational wavenumbers, cm⁻¹: 45, 69, 124, 150, 211, 258, 314, 358, 386, 554, 598, 615, 652, 673, 749, 796, 848, 895, 924, 962, 978, 1003, 1068, 1083, 1112, 1119, 1145, 1169, 1226, 1269, 1283, 1312, 1413, 1424, 1458, 1508, 1522, 1670, 2156, 3052, 3104, 3149, 3151, 3159, 3188, 3192, 3245, 3463
Zero-point energy: 91.2 kcal/mol
Entropy at 298.15 K (vibrations below 60 cm^-1 counted as 60): 398.9 J/(mol K)
Rotational constants (GHz): 2.733, 0.899, 0.747

### O/N=C\[C@@H]1N[C@@H](F)CCO1, C5H9FN2O2

Vibrational wavenumbers, cm⁻¹: 73, 97, 163, 179, 243, 308, 377, 399, 421, 477, 518, 548, 612, 694, 748, 792, 863, 882, 898, 912, 955, 988, 1006, 1089, 1122, 1147, 1151, 1203, 1246, 1292, 1311, 1345, 1361, 1362, 1384, 1396, 1418, 1441, 1473, 1510, 1516, 1723, 2976, 3023, 3071, 3109, 3125, 3131, 3207, 3554, 3845
Zero-point energy: 96.8 kcal/mol
Entropy at 298.15 K (vibrations below 60 cm^-1 counted as 60): 391.2 J/(mol K)
Rotational constants (GHz): 2.354, 0.986, 0.777